## Computed conformers of N#C[C@H]1C=CCC[C@@H]1CO (gas phase, atoms numbered as in the SMILES, hydrogens last, ±0.1 kcal/mol)

conformer	shape	relative energy (kcal/mol)
1	C7-C8-C9-O10 -60°; C8-C9-O10-H21 -173°	0.00
2	C7-C8-C9-O10 -62°; C8-C9-O10-H21 77°	0.73
3	C7-C8-C9-O10 62°; C8-C9-O10-H21 174°	0.89
4	C7-C8-C9-O10 176°; C8-C9-O10-H21 -67°	1.17
5	C7-C8-C9-O10 159°; C8-C9-O10-H21 62°	1.40